# Computed electron affinities of radicals (gas phase, 298.15 K, ±0.02 eV)

radical                anion                   electron affinity (eV)
CN(C)[CH]C(=O)NCC1CC1  CN(C)[CH-]C(=O)NCC1CC1  1.103
CN(C)[CH]C(=O)NCO      CN(C)[CH-]C(=O)NCO      1.477
CN(C)[CH]C(=O)NCF      CN(C)[CH-]C(=O)NCF      1.522
CN(C)[CH]C(=O)NCS      CN(C)[CH-]C(=O)NCS      1.546
CN(C)[CH]C(=O)NCCO     CN(C)[CH-]C(=O)NCCO     1.642
CN(C)CC(=O)NCC[O]      CN(C)CC(=O)NCC[O-]      2.382
CN(C)CC(=O)NC[S]       CN(C)CC(=O)NC[S-]       2.450
CN(C)CC(=O)NC[O]       CN(C)CC(=O)NC[O-]       2.451
CN(C)CC(=O)[N]CC1CC1   CN(C)CC(=O)[N-]CC1CC1   2.809
CN(C)CC(=O)[N]CO       CN(C)CC(=O)[N-]CO       3.101
CN(C)CC(=O)[N]CCO      CN(C)CC(=O)[N-]CCO      3.154
CN(C)CC(=O)[N]CF       CN(C)CC(=O)[N-]CF       3.156
CN(C)CC(=O)[N]CS       CN(C)CC(=O)[N-]CS       3.181
CN(C)CC(=O)[N]CCl      CN(C)CC(=O)[N-]CCl      3.281